Bond lengths and angles (calculated, gas phase, atoms numbered as in the SMILES, hydrogens last)

O/N=C\[C@@H]1C[C@@H](O)[C@@H]2COCC[C@@H]21

bond	length (Å)
O1-N2	1.406
N2=C3	1.276
C3-C4	1.495
C4-C5	1.538
C5-C6	1.544
C6-O7	1.424
C6-C8	1.528
C8-C9	1.517
C9-O10	1.417
O10-C11	1.417
C11-C12	1.518
C12-C13	1.529
C13-C4	1.541
C13-C8	1.531

angle	value (degrees)
O1-N2-C3	110.8
N2-C3-C4	126.6
C3-C4-C5	113.7
C3-C4-C13	114.5
C5-C4-C13	103.9
C4-C5-C6	106.1
C5-C6-O7	113.9
C5-C6-C8	105.6
O7-C6-C8	107.6
C6-C8-C9	114.1
C6-C8-C13	104.9
C9-C8-C13	113.1
C8-C9-O10	111.8
C9-O10-C11	110.9

O/N=C\[C@@H]1C[C@@H](O)[C@@H]2COCC[C@H]21

bond	length (Å)
O1-N2	1.406
N2=C3	1.276
C3-C4	1.492
C4-C5	1.548
C5-C6	1.551
C6-O7	1.418
C6-C8	1.515
C8-C9	1.512
C9-O10	1.420
O10-C11	1.419
C11-C12	1.526
C12-C13	1.514
C13-C4	1.536
C13-C8	1.520

angle	value (degrees)
O1-N2-C3	111.5
N2-C3-C4	127.7
C3-C4-C5	113.6
C3-C4-C13	112.8
C5-C4-C13	102.8
C4-C5-C6	106.6
C5-C6-O7	114.2
C5-C6-C8	103.9
O7-C6-C8	109.6
C6-C8-C9	119.0
C6-C8-C13	102.7
C9-C8-C13	110.3
C8-C9-O10	109.7
C9-O10-C11	112.6

O/N=C/[C@@H]1C[C@H]1CC[C@H]1CC[C@H]2CCCC[C@@H]2N1

bond	length (Å)
O1-N2	1.410
N2=C3	1.275
C3-C4	1.464
C4-C5	1.510
C5-C6	1.496
C6-C7	1.506
C7-C8	1.529
C8-C9	1.521
C9-C10	1.523
C10-C11	1.537
C11-C12	1.535
C12-C13	1.526
C13-C14	1.524
C14-C15	1.524
C15-C16	1.523
C16-C17	1.524
C17-N18	1.475
C6-C4	1.514
N18-C9	1.466
C17-C12	1.525

angle	value (degrees)
O1-N2-C3	110.2
N2-C3-C4	120.1
C3-C4-C5	119.2
C3-C4-C6	118.6
C5-C4-C6	59.3
C4-C5-C6	60.5
C5-C6-C7	120.4
C5-C6-C4	60.2
C7-C6-C4	118.4
C6-C7-C8	113.0
C7-C8-C9	114.2
C8-C9-C10	112.7
C8-C9-N18	109.6
C10-C9-N18	111.3

O/N=C/[C@@H]1C[C@@H]2CC[C@@H](CS)C[C@@H]2C1

bond	length (Å)
O1-N2	1.407
N2=C3	1.273
C3-C4	1.489
C4-C5	1.558
C5-C6	1.533
C6-C7	1.528
C7-C8	1.524
C8-C9	1.528
C9-C10	1.523
C10-S11	1.815
C9-C12	1.526
C12-C13	1.525
C13-C14	1.530
C14-C4	1.544
C13-C6	1.535

angle	value (degrees)
O1-N2-C3	110.5
N2-C3-C4	120.4
C3-C4-C5	112.7
C3-C4-C14	112.1
C5-C4-C14	105.2
C4-C5-C6	106.3
C5-C6-C7	112.0
C5-C6-C13	103.3
C7-C6-C13	111.4
C6-C7-C8	111.9
C7-C8-C9	111.1
C8-C9-C10	110.0
C8-C9-C12	109.9
C10-C9-C12	112.0

O/N=C/[C@@H]1C[C@H]2CC[C@@H](CS)C[C@H]2C1

bond	length (Å)
O1-N2	1.406
N2=C3	1.272
C3-C4	1.496
C4-C5	1.530
C5-C6	1.541
C6-C7	1.522
C7-C8	1.531
C8-C9	1.542
C9-C10	1.520
C10-S11	1.815
C9-C12	1.528
C12-C13	1.525
C13-C14	1.529
C14-C4	1.536
C13-C6	1.556

angle	value (degrees)
O1-N2-C3	110.5
N2-C3-C4	121.3
C3-C4-C5	113.9
C3-C4-C14	109.8
C5-C4-C14	102.2
C4-C5-C6	105.8
C5-C6-C7	112.8
C5-C6-C13	105.7
C7-C6-C13	110.7
C6-C7-C8	111.9
C7-C8-C9	112.6
C8-C9-C10	111.9
C8-C9-C12	110.1
C10-C9-C12	111.0

O/N=C/[C@@H]1C[C@@H]2CCC[C@@H]2O1

bond	length (Å)
O1-N2	1.400
N2=C3	1.272
C3-C4	1.487
C4-C5	1.525
C5-C6	1.534
C6-C7	1.536
C7-C8	1.530
C8-C9	1.528
C9-C10	1.522
C10-O11	1.429
O11-C4	1.420
C10-C6	1.555

angle	value (degrees)
O1-N2-C3	110.7
N2-C3-C4	119.0
C3-C4-C5	114.2
C3-C4-O11	108.5
C5-C4-O11	103.5
C4-C5-C6	102.9
C5-C6-C7	114.2
C5-C6-C10	103.3
C7-C6-C10	105.2
C6-C7-C8	104.1
C7-C8-C9	102.6
C8-C9-C10	103.8
C9-C10-O11	109.4
C9-C10-C6	106.3